# Calculated reaction enthalpies from bond strengths (gas phase, 298.15 K, bond dissociation enthalpies in kJ/mol, ±2 kJ/mol)

N#CCC(O)CN + CCl (chloromethane) → CC#N (acetonitrile) + NCC(O)CCl: ΔH -8 kJ/mol
  broken: C-C in N#CCC(O)CN 512, C-Cl in CCl (chloromethane) 350
  formed: C-C in CC#N (acetonitrile) 512, C-Cl in NCC(O)CCl 358